Vibrations, calculated (isolated molecules, harmonic)

**C=C(C)/C=C\C(=C)c1ccc(C#N)cc1, C14H13N**

Harmonic vibrations (cm^-1): 38, 46, 73, 74, 120, 125, 170, 188, 202, 254, 258, 340, 380, 406, 410, 447, 471, 506, 547, 564, 617, 635, 656, 676, 721, 744, 763, 799, 812, 855, 858, 870, 920, 924, 954, 979, 991, 993, 998, 1030, 1039, 1070, 1125, 1135, 1198, 1222, 1237, 1279, 1302, 1332, 1356, 1411, 1421, 1434, 1444, 1465, 1487, 1498, 1546, 1600, 1636, 1657, 1677, 1687, 2279, 3027, 3088, 3129, 3131, 3143, 3149, 3160, 3191, 3192, 3208, 3210, 3235, 3242
Zero-point energy: 141.6 kcal/mol
Entropy at 298.15 K (vibrations below 60 cm^-1 counted as 60): 498.7 J/(mol K)
Rotational constants (GHz): 0.965, 0.423, 0.341

**O=C(CS[C@]12CCCCN[C@H]1CCNC2)Oc1ccoc1, C15H22N2O3S**

Harmonic vibrations (cm^-1): 10, 23, 35, 79, 81, 112, 117, 135, 165, 173, 206, 245, 273, 278, 299, 303, 325, 347, 358, 371, 380, 405, 427, 455, 499, 511, 550, 572, 605, 608, 644, 664, 677, 733, 746, 753, 788, 794, 822, 823, 831, 851, 859, 880, 882, 891, 906, 935, 941, 959, 964, 999, 1004, 1017, 1033, 1049, 1073, 1083, 1089, 1110, 1131, 1146, 1164, 1170, 1182, 1198, 1213, 1218, 1220, 1228, 1257, 1257, 1273, 1297, 1300, 1312, 1324, 1344, 1354, 1366, 1372, 1384, 1393, 1396, 1401, 1404, 1421, 1435, 1442, 1478, 1481, 1486, 1493, 1496, 1498, 1502, 1508, 1521, 1547, 1632, 1812, 2943, 2955, 3022, 3024, 3026, 3029, 3030, 3034, 3064, 3066, 3070, 3074, 3077, 3080, 3081, 3094, 3129, 3272, 3297, 3343, 3510, 3537
Zero-point energy: 229.5 kcal/mol
Entropy at 298.15 K (vibrations below 60 cm^-1 counted as 60): 586.2 J/(mol K)
Rotational constants (GHz): 0.622, 0.148, 0.139

**CCC(=S)CC(C)C, C7H14S**

Harmonic vibrations (cm^-1): 28, 70, 105, 156, 219, 224, 238, 255, 310, 331, 392, 428, 506, 539, 733, 803, 840, 871, 933, 956, 978, 984, 1046, 1051, 1122, 1134, 1187, 1205, 1248, 1261, 1315, 1328, 1353, 1370, 1404, 1406, 1410, 1422, 1453, 1489, 1494, 1500, 1506, 1511, 1513, 1518, 2997, 3024, 3026, 3034, 3035, 3043, 3059, 3096, 3102, 3108, 3112, 3121, 3126, 3130
Zero-point energy: 123.2 kcal/mol
Entropy at 298.15 K (vibrations below 60 cm^-1 counted as 60): 416.5 J/(mol K)
Rotational constants (GHz): 2.205, 1.054, 0.896